**Calculated bonds broken and formed (gas phase, 298.15 K, bond dissociation enthalpies in kJ/mol, from a machine-learned potential, ±2 kJ/mol)**

C=C(O)Cc1ccc(Cl)cc1 + ClCl -> Cl + OC(=CCl)Cc1ccc(Cl)cc1: ΔH -107.7 kJ/mol
  broken: H-C in C=C(O)Cc1ccc(Cl)cc1 475.2, Cl-Cl in ClCl 242.0
  formed: H-Cl in Cl 431.1, C-Cl in OC(=CCl)Cc1ccc(Cl)cc1 393.8